Bonds broken and formed, computed (isolated molecules, 298.15 K, bond dissociation enthalpies in kcal/mol, ±0.5 kcal/mol)

OCc1cnccc1F + [H][H] -> Cc1cnccc1F + O; broken C-O in OCc1cnccc1F 80.7, H-H in [H][H] 104.1; formed C-H in Cc1cnccc1F 90.6, O-H in O 118.6; ΔH 184.8 - 209.2 = -24.4 kcal/mol

OCc1cnccc1S + N -> NS + OCc1cccnc1; broken S-C in OCc1cnccc1S 90.0, N-H in N 107.2; formed S-N in NS 66.6, C-H in OCc1cccnc1 112.5; ΔH 197.2 - 179.1 = 18.1 kcal/mol